Acidities, computed (isolated molecules, 298.15 K, from a machine-learned potential, ±2 kJ/mol)

NC(=O)c1cccc(Br)c1:

ion formed	atom	deprotonation enthalpy (kJ/mol)
[NH-]C(=O)c1cccc(Br)c1	N	1459

NC(=O)c1cccc(C(=O)O)c1:

ion formed	atom	deprotonation enthalpy (kJ/mol)
NC(=O)c1cccc(C(=O)[O-])c1	O	1396
[NH-]C(=O)c1cccc(C(=O)O)c1	N	1461

NC(=O)c1cccc(C2CC2)c1:

ion formed	atom	deprotonation enthalpy (kJ/mol)
[NH-]C(=O)c1cccc(C2CC2)c1	N	1482

NC(=O)c1cccc(Cc2ccccc2)c1:

ion formed	atom	deprotonation enthalpy (kJ/mol)
[NH-]C(=O)c1cccc(Cc2ccccc2)c1	N	1477

NC(=O)c1cccc(Cl)c1:

ion formed	atom	deprotonation enthalpy (kJ/mol)
[NH-]C(=O)c1cccc(Cl)c1	N	1461